Calculated proton affinities (gas phase, 298.15 K, ±0.5 kcal/mol):

CC(=O)Oc1c[nH]c(S)n1:

ion formed: atom | proton affinity (kcal/mol)
CC(=O)Oc1c[nH]c(S)[nH+]1: N | 225.0
CC(=O)Oc1c[nH]c([SH2+])n1: S | 181.5

CC(=O)Oc1c[nH]c([N+](=O)[O-])n1:

CC(=O)Oc1c[nH]c([N+](=O)[O-])[nH+]1: N | 209.2
CC(=[OH+])Oc1c[nH]c([N+](=O)[O-])n1: O | 200.7

CC(=O)Oc1c[nH]cn1:

CC(=O)Oc1c[nH]c[nH+]1: N | 225.3